Relaxed molecules: computed positions (Å); atoms in no particular order

| atom | x (Å) | y (Å) | z (Å) |
| --- | --- | --- | --- |
| C1 | -1.320 | -1.973 | 0.821 |
| H2 | -0.254 | 2.275 | 0.527 |
| H3 | 1.135 | -3.313 | 0.533 |
| H4 | 1.153 | 4.247 | 1.096 |
| H5 | -2.725 | -1.650 | -0.851 |
| H6 | 1.545 | 1.966 | -1.995 |
| H7 | -3.509 | -1.621 | 0.792 |
| C8 | 0.025 | 4.017 | -0.805 |
| C9 | 1.219 | 3.864 | 0.090 |
| H10 | -1.658 | -3.856 | -0.306 |
| H11 | -1.247 | -1.684 | 1.860 |
| C12 | 0.381 | 2.657 | -0.257 |
| H13 | -0.851 | 4.506 | -0.409 |
| H14 | -2.423 | -3.829 | 1.344 |
| H15 | 2.170 | -0.474 | 1.059 |
| H16 | 2.197 | 3.930 | -0.362 |
| H17 | 1.157 | -0.394 | -1.725 |
| H18 | 3.020 | -2.074 | 1.439 |
| H19 | 0.205 | 4.183 | -1.856 |
| C20 | 1.129 | -2.229 | 0.542 |
| C21 | -2.030 | -3.260 | 0.516 |
| H22 | -0.289 | -1.971 | -1.028 |
| C23 | 0.931 | 1.639 | -1.166 |
| C24 | 0.726 | 0.327 | -1.041 |
| C25 | -2.675 | -1.942 | 0.187 |
| O26 | -0.047 | -0.184 | -0.040 |
| C27 | 2.161 | -1.554 | 1.040 |
| C28 | -0.123 | -1.603 | -0.006 |

Bonds of each atom but hydrogen, with their lengths:
C1: H11 1.081, C21 1.501, C25 1.496, C28 1.501
C8: C9 1.500, C12 1.509, H13 1.079, H19 1.079
C9: H4 1.078, C8 1.500, C12 1.510, H16 1.079
C12: H2 1.079, C8 1.509, C9 1.510, C23 1.471
C20: H3 1.084, C27 1.330, C28 1.503
C21: C1 1.501, H10 1.081, H14 1.079, C25 1.504
C23: H6 1.082, C12 1.471, C24 1.334
C24: H17 1.083, C23 1.334, O26 1.364
C25: C1 1.496, H5 1.079, H7 1.079, C21 1.504
O26: C24 1.364, C28 1.421
C27: H15 1.080, H18 1.081, C20 1.330
C28: C1 1.501, C20 1.503, H22 1.099, O26 1.421

Double bonds: C20=C27, C23=C24

SMILES: C=C[C@H](O/C=C\C1CC1)C1CC1

Atoms in the order of the SMILES: C27, C20, C28, O26, C24, C23, C12, C9, C8, C1, C21, C25

| atom | x (Å) | y (Å) | z (Å) |
| --- | --- | --- | --- |
| O1 | 0.363 | 1.750 | 3.063 |
| H2 | -2.964 | -1.425 | -0.655 |
| C3 | -0.914 | -1.110 | -1.049 |
| H4 | 1.153 | -1.700 | -1.372 |
| O5 | 2.085 | 1.525 | 1.647 |
| C6 | -1.945 | -1.559 | -0.321 |
| H7 | 0.899 | 2.512 | 3.313 |
| H8 | -1.769 | -2.101 | 0.598 |
| H9 | -0.709 | 0.233 | 1.256 |
| H10 | -0.252 | 1.499 | -3.583 |
| H11 | -0.482 | 1.715 | -1.838 |
| C12 | 0.280 | -0.085 | 1.587 |
| C13 | 1.031 | 1.129 | 2.068 |
| C14 | -0.153 | 1.024 | -2.610 |
| S15 | -1.213 | -0.436 | -2.655 |
| C16 | 1.020 | -0.805 | 0.506 |
| C17 | 0.493 | -1.244 | -0.642 |
| H18 | 0.114 | -0.723 | 2.459 |
| H19 | 0.886 | 0.751 | -2.447 |
| H20 | 2.080 | -0.947 | 0.673 |

Bonds of each atom but hydrogen, with their lengths:
O1: H7 0.965, C13 1.350
C3: C6 1.340, S15 1.767, C17 1.471
O5: C13 1.202
C6: H2 1.081, C3 1.340, H8 1.081
C12: H9 1.090, C13 1.506, C16 1.495, H18 1.093
C13: O1 1.350, O5 1.202, C12 1.506
C14: H10 1.087, H11 1.087, S15 1.805, H19 1.087
S15: C3 1.767, C14 1.805
C16: C12 1.495, C17 1.337, H20 1.082
C17: C3 1.471, H4 1.085, C16 1.337

Double bonds: C3=C6, O5=C13, C16=C17

SMILES: C=C(/C=C\CC(=O)O)SC

Atoms in the order of the SMILES: C6, C3, C17, C16, C12, C13, O5, O1, S15, C14

| atom | x (Å) | y (Å) | z (Å) |
| --- | --- | --- | --- |
| H1 | 3.658 | 0.600 | 0.708 |
| C2 | -0.248 | -0.044 | 0.064 |
| O3 | -2.039 | -0.415 | 2.196 |
| H4 | 2.621 | -0.234 | -1.384 |
| H5 | 2.623 | -1.468 | -0.159 |
| H6 | 2.178 | 0.274 | 1.607 |
| H7 | -1.828 | 1.014 | -1.992 |
| H8 | 0.417 | -1.438 | -1.333 |
| H9 | -0.003 | 0.696 | 0.815 |
| C10 | 0.710 | -0.690 | -0.601 |
| C11 | 2.575 | 0.534 | 0.627 |
| H12 | 2.198 | 1.522 | 0.363 |
| C13 | -2.266 | 0.900 | -0.985 |
| C14 | -2.520 | -0.430 | 1.091 |
| C15 | 2.185 | -0.500 | -0.417 |
| H16 | -3.601 | -0.573 | 0.943 |
| H17 | -1.852 | -1.161 | -0.793 |
| O18 | -3.095 | 1.671 | -0.571 |
| C19 | -1.712 | -0.262 | -0.180 |

Bonds of each atom but hydrogen, with their lengths:
C2: H9 1.082, C10 1.333, C19 1.500
O3: C14 1.205
C10: C2 1.333, H8 1.087, C15 1.499
C11: H1 1.088, H6 1.089, H12 1.090, C15 1.520
C13: H7 1.104, O18 1.205, C19 1.518
C14: O3 1.205, H16 1.100, C19 1.515
C15: H4 1.094, H5 1.093, C10 1.499, C11 1.520
O18: C13 1.205
C19: C2 1.500, C13 1.518, C14 1.515, H17 1.097

Double bonds: C2=C10, O3=C14, C13=O18

SMILES: CC/C=C/C(C=O)C=O

Atoms in the order of the SMILES: C11, C15, C10, C2, C19, C13, O18, C14, O3

| atom | x (Å) | y (Å) | z (Å) |
| --- | --- | --- | --- |
| H1 | -0.662 | -0.779 | -3.179 |
| N2 | 0.891 | 0.601 | 0.363 |
| C3 | 2.318 | 0.393 | 0.195 |
| H4 | -1.672 | 0.020 | 2.153 |
| C5 | 0.617 | 1.965 | 0.783 |
| H6 | -1.970 | 0.180 | -2.428 |
| H7 | 0.988 | 2.660 | 0.033 |
| H8 | -2.978 | -0.878 | 0.363 |
| H9 | 2.875 | 0.530 | 1.134 |
| O10 | -0.023 | -2.284 | -0.881 |
| C11 | 0.361 | -0.352 | 1.334 |
| H12 | 2.703 | 1.105 | -0.534 |
| H13 | 0.695 | -0.102 | 2.352 |
| H14 | -0.280 | 0.322 | -1.807 |
| H15 | 1.094 | 2.207 | 1.745 |
| C16 | -1.143 | -0.394 | 1.303 |
| C17 | -1.897 | -0.891 | 0.319 |
| H18 | 2.492 | -0.616 | -0.174 |
| H19 | -0.457 | 2.113 | 0.885 |
| S20 | -1.294 | -1.671 | -1.144 |
| C21 | -1.025 | -0.330 | -2.256 |
| O22 | -2.378 | -2.464 | -1.644 |
| H23 | 0.750 | -1.335 | 1.080 |

Bonds of each atom but hydrogen, with their lengths:
N2: C3 1.452, C5 1.453, C11 1.460
C3: N2 1.452, H9 1.100, H12 1.089, H18 1.088
C5: N2 1.453, H7 1.088, H15 1.101, H19 1.089
O10: S20 1.435
C11: N2 1.460, H13 1.100, C16 1.505, H23 1.087
C16: H4 1.083, C11 1.505, C17 1.336
C17: H8 1.082, C16 1.336, S20 1.764
S20: O10 1.435, C17 1.764, C21 1.763, O22 1.433
C21: H1 1.089, H6 1.088, H14 1.087, S20 1.763
O22: S20 1.433

Double bonds: O10=S20, C16=C17, S20=O22

SMILES: CN(C)C/C=C\S(C)(=O)=O

Atoms in the order of the SMILES: C5, N2, C3, C11, C16, C17, S20, C21, O22, O10

| atom | x (Å) | y (Å) | z (Å) |
| --- | --- | --- | --- |
| C1 | -1.996 | 0.499 | 0.658 |
| H2 | -2.692 | 0.924 | 1.367 |
| H3 | 2.832 | 2.794 | -0.295 |
| H4 | -1.504 | -1.477 | -0.170 |
| C5 | -0.666 | 0.036 | 1.183 |
| H6 | 1.402 | -0.461 | 0.686 |
| H7 | -2.583 | -1.177 | 2.692 |
| H8 | 1.363 | -0.241 | -2.984 |
| H9 | -0.595 | -2.709 | 2.599 |
| C10 | 2.019 | 1.130 | -1.432 |
| H11 | 3.519 | 2.622 | -1.917 |
| C12 | 1.754 | 0.771 | -2.893 |
| H13 | -1.396 | -3.669 | 1.360 |
| H14 | 1.891 | 3.272 | -1.710 |
| C15 | 0.579 | 0.188 | 0.397 |
| H16 | -2.066 | -3.604 | 2.989 |
| H17 | 2.668 | 0.844 | -3.483 |
| H18 | -2.028 | 0.938 | -0.328 |
| C19 | 2.604 | 2.538 | -1.329 |
| H20 | -0.536 | 0.113 | 2.257 |
| C21 | -1.711 | -0.971 | 0.766 |
| H22 | -3.374 | -2.125 | 1.450 |
| C23 | -1.569 | -3.018 | 2.217 |
| C24 | 0.760 | 1.024 | -0.627 |
| H25 | -0.048 | 1.689 | -0.920 |
| H26 | 2.743 | 0.419 | -1.024 |
| H27 | 1.022 | 1.456 | -3.324 |
| C28 | -2.395 | -1.804 | 1.816 |

Bonds of each atom but hydrogen, with their lengths:
C1: H2 1.081, C5 1.503, H18 1.080, C21 1.501
C5: C1 1.503, C15 1.480, H20 1.085, C21 1.510
C10: C12 1.528, C19 1.528, C24 1.498, H26 1.094
C12: H8 1.089, C10 1.528, H17 1.090, H27 1.091
C15: C5 1.480, H6 1.087, C24 1.334
C19: H3 1.089, C10 1.528, H11 1.091, H14 1.092
C21: C1 1.501, H4 1.084, C5 1.510, C28 1.505
C23: H9 1.091, H13 1.090, H16 1.089, C28 1.522
C24: C10 1.498, C15 1.334, H25 1.087
C28: H7 1.094, C21 1.505, H22 1.093, C23 1.522

Double bond: C15=C24

SMILES: CC[C@H]1C[C@@H]1/C=C/C(C)C

Atoms in the order of the SMILES: C23, C28, C21, C1, C5, C15, C24, C10, C12, C19

| atom | x (Å) | y (Å) | z (Å) |
| --- | --- | --- | --- |
| B1 | -0.790 | 0.617 | -1.334 |
| O2 | -0.575 | 1.173 | -2.557 |
| H3 | 0.265 | 0.934 | -2.945 |
| O4 | -0.849 | -0.496 | 1.434 |
| N5 | 1.367 | -0.394 | 2.675 |
| O6 | -1.945 | 0.930 | -0.712 |
| C7 | 0.186 | -0.434 | 0.804 |
| H8 | -2.008 | 0.488 | 0.144 |
| N9 | 1.384 | -0.407 | 3.796 |
| H10 | -0.037 | -1.397 | -1.030 |
| C11 | 0.260 | -0.401 | -0.686 |
| N12 | 1.460 | -0.375 | 1.423 |
| H13 | 1.286 | -0.239 | -1.011 |

Bonds of each atom but hydrogen, with their lengths:
B1: O2 1.361, O6 1.349, C11 1.600
O2: B1 1.361, H3 0.956
O4: C7 1.213
N5: N9 1.121, N12 1.256
O6: B1 1.349, H8 0.965
C7: O4 1.213, C11 1.492, N12 1.418
N9: N5 1.121
C11: B1 1.600, C7 1.492, H10 1.095, H13 1.088
N12: N5 1.256, C7 1.418

Double bonds: O4=C7, N5=N9, N5=N12

SMILES: [N-]=[N+]=NC(=O)CB(O)O

Atoms in the order of the SMILES: N9, N5, N12, C7, O4, C11, B1, O6, O2

| atom | x (Å) | y (Å) | z (Å) |
| --- | --- | --- | --- |
| C1 | 0.285 | 0.800 | 2.321 |
| H2 | -2.771 | 2.006 | 2.194 |
| C3 | -0.797 | 1.392 | 3.042 |
| C4 | -2.101 | -0.032 | -2.682 |
| H5 | -3.187 | -1.656 | -0.793 |
| C6 | 0.560 | 0.167 | -0.153 |
| H7 | -3.118 | -0.394 | -2.817 |
| C8 | -1.784 | 1.587 | 2.132 |
| H9 | -0.833 | 1.642 | 4.087 |
| H10 | -2.122 | 1.056 | -2.613 |
| C11 | -2.146 | -1.419 | -0.618 |
| C12 | 2.043 | 0.256 | -0.049 |
| H13 | 3.617 | -0.606 | 1.281 |
| H14 | 2.417 | 1.248 | 0.169 |
| H15 | 3.875 | -0.198 | -1.200 |
| H16 | -1.520 | -0.287 | -3.571 |
| C17 | -0.045 | -0.320 | -1.254 |
| C18 | 2.797 | -0.865 | 0.628 |
| O19 | -1.399 | 1.158 | 0.905 |
| H20 | 2.505 | -1.352 | -1.512 |
| H21 | 0.591 | -0.529 | -2.108 |
| C22 | -0.134 | 0.666 | 1.029 |
| H23 | 1.244 | 0.499 | 2.704 |
| H24 | 2.219 | -1.725 | 0.927 |
| C25 | 2.951 | -0.628 | -0.848 |
| H26 | -1.671 | -1.843 | 0.256 |
| C27 | -1.474 | -0.621 | -1.452 |

Bonds of each atom but hydrogen, with their lengths:
C1: C3 1.429, C22 1.365, H23 1.076
C3: C1 1.429, C8 1.357, H9 1.075
C4: H7 1.088, H10 1.090, H16 1.092, C27 1.501
C6: C12 1.489, C17 1.347, C22 1.459
C8: H2 1.074, C3 1.357, O19 1.356
C11: H5 1.082, H26 1.081, C27 1.336
C12: C6 1.489, H14 1.082, C18 1.511, C25 1.498
C17: C6 1.347, H21 1.085, C27 1.474
C18: C12 1.511, H13 1.080, H24 1.078, C25 1.503
O19: C8 1.356, C22 1.363
C22: C1 1.365, C6 1.459, O19 1.363
C25: C12 1.498, H15 1.078, C18 1.503, H20 1.079
C27: C4 1.501, C11 1.336, C17 1.474

Double bonds: C6=C17, C11=C27
Aromatic bonds: C1:C3, C1:C22, C3:C8, C8:O19, O19:C22

SMILES: C=C(C)/C=C(\c1ccco1)C1CC1

Atoms in the order of the SMILES: C11, C27, C4, C17, C6, C22, C1, C3, C8, O19, C12, C25, C18

| atom | x (Å) | y (Å) | z (Å) |
| --- | --- | --- | --- |
| H1 | 0.465 | 1.133 | 2.191 |
| N2 | -1.411 | 0.598 | -1.627 |
| H3 | -0.419 | 0.562 | -4.489 |
| H4 | -0.832 | -1.055 | 1.899 |
| C5 | 0.112 | -0.882 | 1.384 |
| O6 | 0.453 | -0.349 | -2.588 |
| H7 | 0.444 | -0.669 | -0.726 |
| O8 | -1.047 | 0.810 | -3.802 |
| C9 | 0.921 | 0.155 | 2.103 |
| H10 | 0.663 | -1.819 | 1.326 |
| H11 | 2.584 | -1.063 | 2.533 |
| H12 | 2.678 | 0.680 | 3.140 |
| C13 | -1.277 | 0.253 | -0.279 |
| C14 | -0.573 | 0.291 | -2.657 |
| C15 | 2.124 | -0.086 | 2.617 |
| S16 | -2.448 | 0.768 | 0.777 |
| H17 | -2.232 | 1.144 | -1.831 |
| N18 | -0.205 | -0.472 | 0.026 |

Bonds of each atom but hydrogen, with their lengths:
N2: C13 1.398, C14 1.363, H17 1.007
C5: H4 1.089, C9 1.499, H10 1.089, N18 1.454
O6: C14 1.211
O8: H3 0.963, C14 1.344
C9: H1 1.083, C5 1.499, C15 1.330
C13: N2 1.398, S16 1.659, N18 1.330
C14: N2 1.363, O6 1.211, O8 1.344
C15: C9 1.330, H11 1.083, H12 1.080
S16: C13 1.659
N18: C5 1.454, H7 1.013, C13 1.330

Double bonds: O6=C14, C9=C15, C13=S16

SMILES: C=CCNC(=S)NC(=O)O

Atoms in the order of the SMILES: C15, C9, C5, N18, C13, S16, N2, C14, O6, O8